Calculated positions (Å), a relaxed molecule. Atoms in the order of the SMILES, hydrogens last

## C=CO[C@H](O)/C=C/CF

Bonds of each atom but hydrogen, with their lengths:
C1: C2 1.332, H10 1.078, H11 1.078
C2: C1 1.332, O3 1.364, H12 1.080
O3: C2 1.364, C4 1.413
C4: O3 1.413, O5 1.395, C6 1.500, H13 1.092
O5: C4 1.395, H14 0.962
C6: C4 1.500, C7 1.329, H15 1.081
C7: C6 1.329, C8 1.490, H16 1.084
C8: C7 1.490, F9 1.382, H17 1.092, H18 1.091
F9: C8 1.382

Double bonds: C1=C2, C6=C7

Angles: C1–C2–O3 128°, C2–O3–C4 117°, O3–C4–O5 112°, O3–C4–C6 106°, O5–C4–C6 114°, C4–C6–C7 123°, C6–C7–C8 124°, C7–C8–F9 111°

atom  x (Å)   y (Å)   z (Å)
C1    -1.355  2.235   2.133
C2    -0.061  2.041   1.882
O3    0.504   1.110   1.061
C4    -0.374  0.361   0.245
O5    -1.116  -0.565  0.979
C6    0.487   -0.260  -0.815
C7    0.319   -1.503  -1.254
C8    1.152   -2.132  -2.317
F9    2.108   -1.256  -2.794
H10   -2.137  1.610   1.734
H11   -1.626  3.046   2.789
H12   0.710   2.648   2.334
H13   -1.110  1.039   -0.192
H14   -0.492  -1.175  1.383
H15   1.260   0.372   -1.230
H16   -0.471  -2.123  -0.847
H17   0.531   -2.437  -3.162
H18   1.670   -3.012  -1.934